Tautomers (calculated, gas phase, 298.15 K, from a machine-learned potential, ±0.016 eV)

| tautomer A | tautomer B | ΔH (A to B) (eV) | ΔG (A to B) (eV) |
| --- | --- | --- | --- |
| N=C1OC=CC1CN | NCc1ccoc1N | -0.197 | -0.203 |
| C=C(O)CC=C(O)OO | CC(=O)CCC(=O)OO | -1.691 | -1.697 |
| C=C(O)CCC(=O)OO | CC(=O)CCC(=O)OO | -0.541 | -0.566 |
| CC(O)=CC=C(O)OO | CC(=O)CCC(=O)OO | -1.434 | -1.457 |
| CC(=O)CC=C(O)OO | CC(=O)CCC(=O)OO | -1.043 | -1.057 |
| C=C(C)C=C(O)CF | C=C(C)CC(=O)CF | -0.265 | -0.288 |
| CC(C)=CC(O)=CF | C=C(C)CC(=O)CF | -0.277 | -0.284 |
| C=C(C)CC(O)=CF | C=C(C)CC(=O)CF | -0.384 | -0.398 |
| CC(C)=CC(=O)CF | C=C(C)CC(=O)CF | 0.139 | 0.154 |